## Proton affinities of CNC(=O)NC (calculated, isolated molecules, 298.15 K, ±0.4 kcal/mol)

ion formed	atom	proton affinity (kcal/mol)
CNC(=[OH+])NC	O	217.9